Computed reaction enthalpies from bond strengths (isolated molecules, 298.15 K, bond dissociation enthalpies in kJ/mol, ±1.9 kJ/mol)

C=COCC1CC1 + C -> COCC1CC1 + C=C
Broken: O-C in C=COCC1CC1 420.9, C-H in C 438.0
Formed: O-C in COCC1CC1 347.2, C-H in C=C 462.1
ΔH = 858.9 - 809.3 = 49.6 kJ/mol